Reaction energies (calculated, isolated molecules, 298.15 K, ±2 to 4 kJ/mol)

reaction: reaction enthalpy (kJ/mol)
OC1CCC=C1C1CCC1 + ClCl -> OC1CCC=C1C1CCC1Cl + Cl: -142
OC1CCC=C1C1CCC1 -> O=C1CCC=C1C1CCC1 + [H][H]: 34
OC1CCC=C1C1CCC1 -> C1=CC(C2CCC2)=CC1 + O: 24
OC1CCC=C1C1CCC1 + Cl -> OC1CCC(Cl)C1C1CCC1: -55
OC1CCC=C1C1CCC1 + [H][H] -> CCCCC1=CCCC1O: -141
OC1CCC=C1C1CCC1 + O -> OC1CCC(O)C1C1CCC1: -35
OC1CCC=C1C1CCC1 + Br -> OC1CCC(Br)C1C1CCC1: -59
OC1CCC=C1C1CCC1 + Cl -> OC1CCCC1(Cl)C1CCC1: -66
CC(=O)COC(=O)C(N)N(C)C + C#N -> CN(C)C(N)C(=O)OCC(C)(O)C#N: -53
CC(=O)COC(=O)C(N)N(C)C + NO -> CC(COC(=O)C(N)N(C)C)=NO + O: -46
CC(=O)COC(=O)C(N)N(C)C + ClCl -> CC(=O)COC(=O)C(N)N(C)CCl + Cl: -139
CC(=O)COC(=O)C(N)N(C)C + [H][H] -> CC(O)COC(=O)C(N)N(C)C: -72
CC(=O)COC(=O)C(N)N(C)C + ClCl -> CC(=O)COC(=O)C(N)(Cl)N(C)C + Cl: -132
CC(=O)COC(=O)C(N)N(C)C + C -> CC(=O)COC(C)=O + CN(C)CN: 9
CC(=O)COC(=O)C(N)N(C)C + O -> CN(C)C(N)C(=O)OCC(C)(O)O: -35
CC(=O)COC(=O)C(N)N(C)C + CN -> CN=C(C)COC(=O)C(N)N(C)C + O: -4
CC(C)COc1cccc(-c2ccccc2)c1 + O[N+](=O)[O-] -> CC(C)COc1cccc(-c2ccccc2)c1[N+](=O)[O-] + O: -102
CC(C)COc1cccc(-c2ccccc2)c1 + ClCl -> CC(C)(Cl)COc1cccc(-c2ccccc2)c1 + Cl: -138
CC(C)COc1cccc(-c2ccccc2)c1 + ClCl -> CC(C)COc1cccc(-c2ccccc2)c1Cl + Cl: -109
CC(C)COc1cccc(-c2ccccc2)c1 + ClCl -> CC(C)COc1cccc(-c2ccc(Cl)cc2)c1 + Cl: -123
CC(C)COc1cccc(-c2ccccc2)c1 + ClCl -> CC(C)C(Cl)Oc1cccc(-c2ccccc2)c1 + Cl: -137
CC(C)COc1cccc(-c2ccccc2)c1 + O[N+](=O)[O-] -> CC(C)COc1ccc([N+](=O)[O-])c(-c2ccccc2)c1 + O: -113
CC(C)COc1cccc(-c2ccccc2)c1 + C -> CCC + CCOc1cccc(-c2ccccc2)c1: 19
CSC1CN(NC(C)=O)CCO1 + C -> CC + CSC1CN(NC=O)CCO1: 37
CSC1CN(NC(C)=O)CCO1 + OO -> CC(=O)NN1CCOC(S(C)=O)C1 + O: -210
CSC1CN(NC(C)=O)CCO1 + ClCl -> CSC1CN(NC(C)=O)CC(Cl)O1 + Cl: -124
CSC1CN(NC(C)=O)CCO1 + O -> CC(=O)O + CSC1CN(N)CCO1: 13
CSC1CN(NC(C)=O)CCO1 + ClCl -> CC(=O)NN1CCOC(SCCl)C1 + Cl: -115
O=C(CO)NC[N+](=O)[O-] + O -> NC[N+](=O)[O-] + O=C(O)CO: 17
O=C(CO)NC[N+](=O)[O-] -> O=CC(=O)NC[N+](=O)[O-] + [H][H]: 92
O=C(CO)NC[N+](=O)[O-] + ClCl -> O=C(CO)NC(Cl)[N+](=O)[O-] + Cl: -97
O=C(CO)NC[N+](=O)[O-] + C -> CC(=O)NC[N+](=O)[O-] + CO: 23
O=C(CO)NC[N+](=O)[O-] + ClCl -> O=C(NC[N+](=O)[O-])C(O)Cl + Cl: -128
O=C(CO)NC[N+](=O)[O-] + 3 [H][H] -> NCNC(=O)CO + 2 O: -448
O=C(CO)NC[N+](=O)[O-] + C -> CCO + O=CNC[N+](=O)[O-]: 41
OCCC=NCCO + [H][H] -> OCCCNCCO: -77
OCCC=NCCO -> C=CC=NCCO + O: 34
OCCC=NCCO + ClCl -> OCCC=NC(Cl)CO + Cl: -122
OCCC=NCCO + C -> CC=NCCO + CCO: 20
OCCC=NCCO + C -> CCO + CN=CCCO: 22
OCCC=NCCO -> O=CCC=NCCO + [H][H]: 86
OCCC=NCCO -> O=CCN=CCCO + [H][H]: 84
OCCC=NCCO -> C=CN=CCCO + O: 26